**Tautomers (computed, gas phase, 298.15 K, ±0.016 eV)**

{"tautomer_a": "CCCSC=C(C)O", "tautomer_b": "CCCSCC(C)=O", "delta_h_a_to_b_ev": -0.274, "delta_g_a_to_b_ev": -0.284, "b_at_equilibrium": ">99"}
{"tautomer_a": "C=C(O)CSCCC", "tautomer_b": "CCCSCC(C)=O", "delta_h_a_to_b_ev": -0.482, "delta_g_a_to_b_ev": -0.537, "b_at_equilibrium": ">99"}
{"tautomer_a": "Nc1ncc(Cl)[nH]1", "tautomer_b": "Nc1nc(Cl)c[nH]1", "delta_h_a_to_b_ev": -0.081, "delta_g_a_to_b_ev": -0.078, "b_at_equilibrium": 95}
{"tautomer_a": "N=c1[nH]cc(Cl)[nH]1", "tautomer_b": "Nc1nc(Cl)c[nH]1", "delta_h_a_to_b_ev": -0.552, "delta_g_a_to_b_ev": -0.535, "b_at_equilibrium": ">99"}
{"tautomer_a": "OC=NC(=S)NCF", "tautomer_b": "O=CNC(=S)NCF", "delta_h_a_to_b_ev": -0.390, "delta_g_a_to_b_ev": -0.399, "b_at_equilibrium": ">99"}
{"tautomer_a": "O=CN=C(S)NCF", "tautomer_b": "O=CNC(=S)NCF", "delta_h_a_to_b_ev": -0.574, "delta_g_a_to_b_ev": -0.558, "b_at_equilibrium": ">99"}
{"tautomer_a": "OC=NC(S)=NCF", "tautomer_b": "O=CNC(=S)NCF", "delta_h_a_to_b_ev": -0.813, "delta_g_a_to_b_ev": -0.801, "b_at_equilibrium": ">99"}
{"tautomer_a": "O=CNC(S)=NCF", "tautomer_b": "O=CNC(=S)NCF", "delta_h_a_to_b_ev": -0.591, "delta_g_a_to_b_ev": -0.573, "b_at_equilibrium": ">99"}
{"tautomer_a": "OCC1CCC(O)=N1", "tautomer_b": "O=C1CCC(CO)N1", "delta_h_a_to_b_ev": -0.435, "delta_g_a_to_b_ev": -0.437, "b_at_equilibrium": ">99"}
{"tautomer_a": "OCC1CC=C(O)N1", "tautomer_b": "O=C1CCC(CO)N1", "delta_h_a_to_b_ev": -1.139, "delta_g_a_to_b_ev": -1.134, "b_at_equilibrium": ">99"}